**Reaction enthalpies from bond strengths, calculated (isolated molecules, 298.15 K, bond dissociation enthalpies in kcal/mol, machine-learned potential, ±0.5 kcal/mol)**

C#CC=CC=NCCl + hydrogen ([H][H]) → hydrogen chloride (Cl) + C#CC=CC=NC
Broken: Cl-C in C#CC=CC=NCCl 63.3, H-H in hydrogen ([H][H]) 104.1
Formed: Cl-H in hydrogen chloride (Cl) 103.0, C-H in C#CC=CC=NC 81.0
ΔH = 167.4 - 184.0 = -16.6 kcal/mol

C#CCC=CC=N + hydrogen sulfide (S) → C#CCC=CS + C=N
Broken: C-C in C#CCC=CC=N 104.5, S-H in hydrogen sulfide (S) 90.9
Formed: C-S in C#CCC=CS 87.3, C-H in C=N 95.9
ΔH = 195.4 - 183.2 = 12.2 kcal/mol